# Conformers, computed (gas phase, atoms numbered as in the SMILES, hydrogens last, machine-learned potential, ±0.1 kcal/mol)

## CO/C(C[Si](C)(C)C)=N\Cc1cccs1

conformer: shape, ΔE (kcal/mol)
1: C1-O2-C3-C4 -13°; O2-C3-C4-Si5 -94°; C3-C4-Si5-C6 159°; C3-N9-C10-C11 82°; N9-C10-C11-C12 -109°, 0.00
2: C1-O2-C3-C4 -1°; O2-C3-C4-Si5 -180°; C3-C4-Si5-C6 -61°; C3-N9-C10-C11 -176°; N9-C10-C11-C12 167°, 0.13
3: C1-O2-C3-C4 -13°; O2-C3-C4-Si5 -179°; C3-C4-Si5-C6 179°; C3-N9-C10-C11 -85°; N9-C10-C11-C12 -105°, 0.59
4: C1-O2-C3-C4 -13°; O2-C3-C4-Si5 -94°; C3-C4-Si5-C6 173°; C3-N9-C10-C11 176°; N9-C10-C11-C12 -1°, 1.37
5: C1-O2-C3-C4 -22°; O2-C3-C4-Si5 -88°; C3-C4-Si5-C6 57°; C3-N9-C10-C11 -78°; N9-C10-C11-C12 129°, 1.75

## CO/C(Cc1ccc(C#N)cc1)=N\CCN

1: C1-O2-C3-C4 -9°; O2-C3-C4-C5 -75°; C3-C4-C5-C6 -38°; C3-N13-C14-C15 174°; N13-C14-C15-N16 -60°, 0.00
2: C1-O2-C3-C4 2°; O2-C3-C4-C5 -177°; C3-C4-C5-C6 -95°; C3-N13-C14-C15 -178°; N13-C14-C15-N16 -60°, 1.20
3: C1-O2-C3-C4 -16°; O2-C3-C4-C5 -69°; C3-C4-C5-C6 -37°; C3-N13-C14-C15 90°; N13-C14-C15-N16 59°, 1.24
4: C1-O2-C3-C4 -7°; O2-C3-C4-C5 -76°; C3-C4-C5-C6 -43°; C3-N13-C14-C15 -95°; N13-C14-C15-N16 -59°, 1.62
5: C1-O2-C3-C4 -10°; O2-C3-C4-C5 -74°; C3-C4-C5-C6 138°; C3-N13-C14-C15 179°; N13-C14-C15-N16 180°, 1.73

## CO/C(Cc1ccc(C#N)cc1)=N/CCO

1: C1-O2-C3-C4 177°; O2-C3-C4-C5 -76°; C3-C4-C5-C6 -57°; C3-N13-C14-C15 -136°; N13-C14-C15-O16 60°, 0.00
2: C1-O2-C3-C4 178°; O2-C3-C4-C5 -94°; C3-C4-C5-C6 -127°; C3-N13-C14-C15 -172°; N13-C14-C15-O16 -56°; hydrogen bond O16-H···N13 2.28 Å, 0.01
3: C1-O2-C3-C4 177°; O2-C3-C4-C5 -99°; C3-C4-C5-C6 -120°; C3-N13-C14-C15 167°; N13-C14-C15-O16 57°; hydrogen bond O16-H···N13 2.27 Å, 0.12
4: C1-O2-C3-C4 178°; O2-C3-C4-C5 -105°; C3-C4-C5-C6 43°; C3-N13-C14-C15 168°; N13-C14-C15-O16 57°; hydrogen bond O16-H···N13 2.27 Å, 0.22
5: C1-O2-C3-C4 178°; O2-C3-C4-C5 -104°; C3-C4-C5-C6 -129°; C3-N13-C14-C15 -116°; N13-C14-C15-O16 -57°; hydrogen bond O16-H···N13 2.29 Å, 0.41

## CO/C(Cc1ccc(C#N)cc1)=N\CN(C)C

1: C1-O2-C3-C4 -9°; O2-C3-C4-C5 -74°; C3-C4-C5-C6 -40°; C3-N13-C14-N15 178°; N13-C14-N15-C16 62°, 0.00
2: C1-O2-C3-C4 -4°; O2-C3-C4-C5 179°; C3-C4-C5-C6 -76°; C3-N13-C14-N15 -177°; N13-C14-N15-C16 61°, 0.94
3: C1-O2-C3-C4 7°; O2-C3-C4-C5 77°; C3-C4-C5-C6 -136°; C3-N13-C14-N15 -168°; N13-C14-N15-C16 -64°, 1.09
4: C1-O2-C3-C4 -11°; O2-C3-C4-C5 -73°; C3-C4-C5-C6 -41°; C3-N13-C14-N15 -173°; N13-C14-N15-C16 -63°, 1.22
5: C1-O2-C3-C4 -16°; O2-C3-C4-C5 -71°; C3-C4-C5-C6 -28°; C3-N13-C14-N15 97°; N13-C14-N15-C16 -170°, 1.80